Relaxed molecules: calculated positions (Å); atoms in the order of the SMILES, hydrogens last

## CC(=O)NC/C(CN)=N/O

| atom | x (Å) | y (Å) | z (Å) |
| --- | --- | --- | --- |
| C1 | 1.123 | 1.260 | 2.729 |
| C2 | 0.633 | 1.260 | 1.304 |
| O3 | 1.274 | 1.779 | 0.404 |
| N4 | -0.564 | 0.657 | 1.089 |
| C5 | -1.158 | 0.570 | -0.232 |
| C6 | -0.865 | -0.744 | -0.904 |
| C7 | 0.565 | -1.112 | -1.216 |
| N8 | 1.288 | -0.131 | -2.013 |
| N9 | -1.906 | -1.441 | -1.166 |
| O10 | -1.595 | -2.661 | -1.789 |
| H11 | 1.232 | 2.293 | 3.052 |
| H12 | 2.107 | 0.798 | 2.755 |
| H13 | 0.458 | 0.738 | 3.413 |
| H14 | -1.015 | 0.189 | 1.853 |
| H15 | -0.745 | 1.392 | -0.814 |
| H16 | -2.235 | 0.692 | -0.156 |
| H17 | 1.100 | -1.232 | -0.271 |
| H18 | 0.582 | -2.074 | -1.719 |
| H19 | 0.801 | 0.058 | -2.879 |
| H20 | 1.389 | 0.737 | -1.501 |
| H21 | -2.468 | -3.032 | -1.937 |

## COC/C=C/C=N\[S@](C)=O

| atom | x (Å) | y (Å) | z (Å) |
| --- | --- | --- | --- |
| C1 | -1.287 | 2.295 | -2.107 |
| O2 | -0.034 | 2.171 | -2.749 |
| C3 | 0.969 | 1.703 | -1.871 |
| C4 | 0.765 | 0.269 | -1.494 |
| C5 | 0.734 | -0.178 | -0.232 |
| C6 | 0.550 | -1.605 | 0.014 |
| N7 | 0.511 | -2.263 | 1.116 |
| S8 | 0.783 | -1.572 | 2.626 |
| C9 | -0.673 | -2.327 | 3.349 |
| O10 | 0.550 | -0.117 | 2.698 |
| H11 | -1.667 | 1.327 | -1.771 |
| H12 | -1.975 | 2.717 | -2.834 |
| H13 | -1.219 | 2.962 | -1.242 |
| H14 | 1.014 | 2.325 | -0.969 |
| H15 | 1.908 | 1.814 | -2.413 |
| H16 | 0.633 | -0.426 | -2.318 |
| H17 | 0.844 | 0.489 | 0.609 |
| H18 | 0.429 | -2.212 | -0.883 |
| H19 | -1.546 | -1.935 | 2.830 |
| H20 | -0.606 | -3.407 | 3.249 |
| H21 | -0.684 | -2.030 | 4.394 |